Calculated deprotonation enthalpies (isolated molecules, 298.15 K, ±0.02 eV):

CC(=O)CN(C)C(=O)Cc1ccncc1:

ion formed	atom	deprotonation enthalpy (eV)
CC(=O)CN(C)C(=O)[CH-]c1ccncc1	C	14.868
CC(=O)[CH-]N(C)C(=O)Cc1ccncc1	C	14.988
[CH2-]C(=O)CN(C)C(=O)Cc1ccncc1	C	15.231

C#CC1=NNCC1:

ion formed	atom	deprotonation enthalpy (eV)
C#CC1=N[N-]CC1	N	15.640
[C-]#CC1=NNCC1	C	16.013

NNc1nnno1:

ion formed	atom	deprotonation enthalpy (eV)
N[N-]c1nnno1	N	14.674
[NH-]Nc1nnno1	N	15.792

CC(=O)Oc1ccc2ccc([N+](=O)[O-])cc2n1:

ion formed	atom	deprotonation enthalpy (eV)
[CH2-]C(=O)Oc1ccc2ccc([N+](=O)[O-])cc2n1	C	15.138

Cc1cocc1CCO:

ion formed	atom	deprotonation enthalpy (eV)
Cc1cocc1CC[O-]	O	16.087